Bond dissociation enthalpies of CCC1COCO1 (calculated, gas phase, 298.15 K, from a machine-learned potential, ±0.4 kcal/mol)

bond	radicals formed	bond dissociation enthalpy (kcal/mol)
C-H	[CH2]CC1COCO1 + [H] (hydrogen atom)	101.8
C-H	C[CH]C1COCO1 + [H] (hydrogen atom)	100.0
C-H	CCC1[CH]OCO1 + [H] (hydrogen atom)	95.4
C-H	CC[C]1COCO1 + [H] (hydrogen atom)	94.5
C-H	CCC1CO[CH]O1 + [H] (hydrogen atom)	93.4
C-C	[CH3] (methyl radical) + [CH2]C1COCO1	90.8
C-C	[CH2]C (ethyl radical) + [CH]1COCO1	86.8